House cut from different solids and heated, 1.5 ps at each temperature, computed:

| cut from | atoms | 300 K | 700 K | 1100 K | 1600 K | 2200 K |
| --- | --- | --- | --- | --- | --- | --- |
| copper | Cu58 | holds its shape | holds its shape | holds its shape | loses its order | loses its order |
| diamond | C28H24 | holds its shape | holds its shape | holds its shape | holds its shape | holds its shape |
| calcium oxide | Ca32O32 | holds its shape | holds its shape | holds its shape | holds its shape | holds its shape |
| zinc oxide | Zn15O15 | bends but holds | bends but holds | bends but holds | bends but holds | bends but holds |
| calcium oxide | Ca28O28 | holds its shape | holds its shape | holds its shape | holds its shape | holds its shape |
| germanium | Ge42H36 | holds its shape | holds its shape | holds its shape | holds its shape | holds its shape |
| germanium | Ge35H32 | holds its shape | holds its shape | holds its shape | holds its shape | holds its shape |
| calcium oxide | Ca13O13 | holds its shape | holds its shape | holds its shape | holds its shape | rearranges |
| table salt | Na16Cl16 | holds its shape | holds its shape | bends but holds | loses its order | loses its order |
| calcium oxide | Ca20O20 | holds its shape | holds its shape | holds its shape | holds its shape | holds its shape |
| copper | Cu58 | holds its shape | holds its shape | holds its shape | rearranges | loses its order |
| zinc oxide | Zn15O15 | bends but holds | rearranges | rearranges | loses a piece | loses its order |
| silver chloride | Ag12Cl12 | holds its shape | bends but holds | rearranges | loses its order | loses its order |
| magnesium oxide | Mg14O14 | holds its shape | holds its shape | holds its shape | holds its shape | holds its shape |
| zinc sulfide | Zn15S15 | bends but holds | bends but holds | bends but holds | rearranges | loses its order |
| calcium oxide | Ca34O34 | holds its shape | holds its shape | holds its shape | holds its shape | holds its shape |
| zinc oxide | Zn12O12 | bends but holds | rearranges | rearranges | rearranges | loses its order |
| copper | Cu36 | bends but holds | holds its shape | bends but holds | loses its order | loses its order |
| lithium fluoride | Li28F28 | bends but holds | bends but holds | loses its order | loses its order | loses its order |
| silver chloride | Ag16Cl16 | holds its shape | bends but holds | rearranges | loses its order | loses its order |
| germanium | Ge70H52 | holds its shape | holds its shape | holds its shape | holds its shape | loses a piece |
| table salt | Na12Cl12 | holds its shape | bends but holds | bends but holds | loses its order | loses its order |
| germanium | Ge36H32 | holds its shape | holds its shape | holds its shape | holds its shape | loses a piece |
| potassium bromide | K28Br28 | holds its shape | holds its shape | rearranges | loses its order | loses its order and sheds a piece |
| cubic boron nitride | B14H26N14 | holds its shape | holds its shape | holds its shape | holds its shape | holds its shape |
| silicon | H48Si51 | holds its shape | holds its shape | holds its shape | holds its shape | holds its shape |
| silicon | H48Si55 | holds its shape | holds its shape | holds its shape | holds its shape | holds its shape |
| zinc sulfide | Zn14S14 | bends but holds | bends but holds | bends but holds | rearranges | loses its order |
| zinc sulfide | Zn15S15 | bends but holds | bends but holds | rearranges | rearranges | loses its order |
| potassium bromide | K21Br21 | holds its shape | holds its shape | holds its shape | rearranges | loses its order |
| silver chloride | Ag26Cl26 | holds its shape | holds its shape | bends but holds | loses its order | loses its order |
| zinc sulfide | Zn20S20 | bends but holds | bends but holds | bends but holds | rearranges | loses its order |
| table salt | Na16Cl16 | holds its shape | bends but holds | rearranges | loses its order | loses its order |
| silicon | H62Si78 | holds its shape | holds its shape | holds its shape | holds its shape | holds its shape |


Letter cut from germanium, Ge12H22, heated, 1.5 ps at each temperature:

| temperature (K) | bonds left from before heating | pieces | outcome |
| --- | --- | --- | --- |
| 300 | 100% | 1 | holds its shape |
| 700 | 100% | 1 | holds its shape |
| 1100 | 100% | 1 | bends but holds |
| 1600 | 100% | 1 | holds its shape |
| 2200 | 100% | 1 | holds its shape |

Relaxed (Å):
Ge (-5.40, -0.03, 11.34); Ge (-4.04, -1.45, 9.97); Ge (-4.03, 1.36, 12.75); Ge (-2.69, -2.86, 11.37); Ge (-2.70, -0.04, 14.17); Ge (-1.34, -1.43, 12.76); Ge (-0.08, 0.02, 11.30); Ge (1.27, -1.36, 9.87); Ge (1.28, 1.45, 12.68); Ge (2.62, -2.76, 11.28); Ge (2.62, 0.04, 14.08); Ge (3.99, -1.38, 12.70); H (-6.33, 0.83, 10.48); H (-6.27, -0.91, 12.23); H (-4.91, -2.28, 9.03); H (-3.11, -0.58, 9.11); H (-4.90, 2.30, 13.57); H (-3.10, 2.19, 11.88); H (-1.79, -3.75, 10.53); H (-3.60, -3.75, 12.22); H (-1.80, 0.80, 15.07); H (-3.61, -0.90, 15.06); H (-0.35, -2.26, 13.58); H (-1.07, 0.85, 10.47); H (0.37, -2.20, 8.98); H (2.18, -0.51, 8.98); H (0.38, 2.35, 13.52); H (2.18, 2.33, 11.82); H (3.49, -3.70, 10.45); H (1.70, -3.61, 12.15); H (3.49, 0.86, 15.02); H (1.70, -0.83, 14.93); H (4.91, -2.24, 13.56); H (4.86, -0.49, 11.81)


Snake cut from germanium, Ge29H36, heated, 1.5 ps at each temperature:

temperature (K): 300, 700, 1100, 1600, 2200
bonds left from before heating: 100%, 100%, 100%, 100%, 95%
pieces: 1, 1, 1, 1, 1
outcome: holds its shape, holds its shape, holds its shape, holds its shape, holds its shape